Relaxed molecules: calculated positions (Å); atoms in the order of the SMILES, hydrogens last

16
C4H6BFO4
O -0.069 -0.653 1.277
C -0.417 0.359 0.703
C -1.591 1.169 1.060
C -2.357 0.761 2.065
F -3.431 1.447 2.441
O 0.221 0.884 -0.339
C 1.463 0.237 -0.737
B 1.253 -1.146 -1.519
O 1.809 -1.357 -2.744
O 0.551 -2.164 -0.985
H -1.806 2.067 0.504
H -2.183 -0.132 2.647
H 1.952 0.996 -1.345
H 2.068 0.079 0.158
H 2.267 -0.595 -3.097
H 0.269 -1.952 -0.087

Bonds of each atom but hydrogen, with their lengths:
O1: C2 1.214
C2: O1 1.214, C3 1.470, O6 1.330
C3: C2 1.470, C4 1.328, H11 1.078
C4: C3 1.328, F5 1.329, H12 1.080
F5: C4 1.329
O6: C2 1.330, C7 1.456
C7: O6 1.456, B8 1.603, H13 1.089, H14 1.092
B8: C7 1.603, O9 1.362, O10 1.347
O9: B8 1.362, H15 0.957
O10: B8 1.347, H16 0.965

Double bonds: O1=C2, C3=C4

SMILES: O=C(/C=C/F)OCB(O)O


20
C6H12N2
C 1.072 -2.690 2.607
C 1.579 -1.681 1.900
C 0.864 -1.025 0.765
N 0.692 0.389 1.036
C 0.031 1.168 0.095
C -0.273 0.817 -1.162
C -0.905 1.771 -2.122
N -2.168 1.220 -2.621
H 1.623 -3.144 3.417
H 0.093 -3.092 2.382
H 2.560 -1.287 2.142
H 1.460 -1.115 -0.147
H -0.092 -1.528 0.577
H 0.415 0.581 1.985
H -0.197 2.169 0.443
H -0.076 -0.182 -1.530
H -0.258 1.917 -2.990
H -1.011 2.749 -1.635
H -2.818 1.113 -1.853
H -2.593 1.853 -3.287

Bonds of each atom but hydrogen, with their lengths:
C1: C2 1.332, H9 1.080, H10 1.082
C2: C1 1.332, C3 1.493, H11 1.085
C3: C2 1.493, N4 1.450, H12 1.093, H13 1.096
N4: C3 1.450, C5 1.389, H14 1.007
C5: N4 1.389, C6 1.340, H15 1.084
C6: C5 1.340, C7 1.494, H16 1.083
C7: C6 1.494, N8 1.466, H17 1.092, H18 1.098
N8: C7 1.466, H19 1.012, H20 1.012

Double bonds: C1=C2, C5=C6

SMILES: C=CCN/C=C/CN


20
C4H9O5PS
C 0.251 -1.105 -2.409
S -1.399 -0.375 -2.404
C -1.970 -0.921 -0.774
C -1.017 -0.478 0.302
O -0.328 -1.278 0.901
C -0.920 1.012 0.564
O 0.012 1.318 1.581
P 1.555 1.033 1.293
O 1.847 0.945 -0.128
O 1.899 -0.203 2.205
O 2.308 2.192 2.036
H 0.907 -0.608 -1.697
H 0.192 -2.171 -2.206
H 0.637 -0.955 -3.415
H -2.950 -0.464 -0.638
H -2.058 -2.005 -0.735
H -0.662 1.509 -0.372
H -1.890 1.378 0.899
H 1.265 -0.911 2.007
H 2.320 2.091 2.990

Bonds of each atom but hydrogen, with their lengths:
C1: S2 1.804, H12 1.088, H13 1.087, H14 1.088
S2: C1 1.804, C3 1.811
C3: S2 1.811, C4 1.504, H15 1.090, H16 1.088
C4: C3 1.504, O5 1.214, C6 1.516
O5: C4 1.214
C6: C4 1.516, O7 1.413, H17 1.091, H18 1.090
O7: C6 1.413, P8 1.595
P8: O7 1.595, O9 1.453, O10 1.574, O11 1.569
O9: P8 1.453
O10: P8 1.574, H19 0.971
O11: P8 1.569, H20 0.959

Double bonds: C4=O5, P8=O9

SMILES: CSCC(=O)COP(=O)(O)O